Calculated enthalpies of isomers (isolated molecules, 298.15 K, from a machine-learned potential, ±0.9 kJ/mol):

**C9H15NOSi**

| isomer | enthalpy above the lowest of these (kJ/mol) |
| --- | --- |
| C#CC[C@@H]1NC(=O)[C@H]1[Si](C)(C)C | 0 |
| C#CC[C@@H]1NC(=O)[C@@H]1[Si](C)(C)C | 8 |

**C4H8BrNS**

| isomer | enthalpy above the lowest of these (kJ/mol) |
| --- | --- |
| CSC/C=N/CBr | 0 |
| CSC/C=N\CBr | 15 |

**C16H29NOSi**

| isomer | enthalpy above the lowest of these (kJ/mol) |
| --- | --- |
| C=CCC(C)(C)[C@@]12CC[C@](/C=N/O)([Si](C)(C)C)[C@@H]1C2 | 0 |
| C=CCC(C)(C)[C@@]12CC[C@@](/C=N/O)([Si](C)(C)C)[C@@H]1C2 | 7 |